Computed bonds broken and formed (gas phase, 298.15 K, bond dissociation enthalpies in kJ/mol, ±2 kJ/mol):

NC(=S)Cc1ccc(N)cc1 + hydrogen sulfide, S → NS + NC(=S)Cc1ccccc1: ΔH 67.3 kJ/mol
  broken: N-C in NC(=S)Cc1ccc(N)cc1 438.4, S-H in hydrogen sulfide, S 380.5
  formed: N-S in NS 278.6, C-H in NC(=S)Cc1ccccc1 473.0

NCC(=S)CC1CCC1 + ammonia, N → NCN + S=CCC1CCC1: ΔH 51.5 kJ/mol
  broken: C-C in NCC(=S)CC1CCC1 328.7, N-H in ammonia, N 448.6
  formed: C-N in NCN 342.5, C-H in S=CCC1CCC1 383.3